## Computed bonds broken and formed (gas phase, 298.15 K, bond dissociation enthalpies in kJ/mol, ±2 kJ/mol)

CC(C)(C)c1ncc[nH]1 + O -> CC(C)(C)c1nc(O)c[nH]1 + [H][H]; broken C-H in CC(C)(C)c1ncc[nH]1 491.0, O-H in O 496.4; formed C-O in CC(C)(C)c1nc(O)c[nH]1 489.0, H-H in [H][H] 435.4; ΔH 987.4 - 924.4 = 63.0 kJ/mol